Isomers (computed, isolated molecules, 298.15 K, from a machine-learned potential, ±0.009 eV)

**C10H10N2**

isomer	ΔH relative to the lowest isomer listed (eV)
C/N=C(\C)c1ccc(C#N)cc1	0.000
C/N=C(/C)c1ccc(C#N)cc1	0.076

**C7H12Si**

isomer	ΔH relative to the lowest isomer listed (eV)
C=C(C)C(=C)/C=C/[SiH3]	0.000
C=C(C)C(=C)/C=C\[SiH3]	0.036